Tautomeric equilibria, calculated (gas phase, 298.15 K, machine-learned potential, ±2 kJ/mol):

tautomer A,tautomer B,ΔH (A to B) (kJ/mol),ΔG (A to B) (kJ/mol),B at equilibrium (%)
CC(=O)OCN(C)C(=O)CC1CC1,C=C(O)OCN(C)C(=O)CC1CC1,101,106,<1
CC(=O)OCN(C)C(=O)CC1CC1,CC(=O)OCN(C)C(O)=CC1CC1,80,83,<1
CC(=O)OCN(C)C(=O)CC1CC1,C=C(O)OCN(C)C(O)=CC1CC1,194,199,<1
CC(=O)OCN(C)C(=O)CC=O,C=C(O)OCN(C)C(=O)C=CO,93,102,<1
CC(=O)OCN(C)C(=O)CC=O,C=C(O)OCN(C)C(O)=CC=O,112,120,<1
CC(=O)OCN(C)C(=O)CC=O,CC(=O)OCN(C)C(=O)C=CO,-20,-13,>99
CC(=O)OCN(C)C(=O)CC=O,C=C(O)OCN(C)C(=O)CC=O,96,106,<1
CC(=O)OCN(C)C(=O)CCN,CC(=O)OCN(C)C(O)=CCN,76,80,<1
CC(=O)OCN(C)C(=O)CCN,C=C(O)OCN(C)C(=O)CCN,109,116,<1
CC(=O)OCN(C)C(=O)CCN,C=C(O)OCN(C)C(O)=CCN,181,189,<1
CC(=O)OCN(C)C(=O)CCc1ccccc1,C=C(O)OCN(C)C(=O)CCc1ccccc1,99,102,<1
CC(=O)OCN(C)C(=O)CCc1ccccc1,CC(=O)OCN(C)C(O)=CCc1ccccc1,85,86,<1
CC(=O)OCN(C)C(=O)CCc1ccccc1,C=C(O)OCN(C)C(O)=CCc1ccccc1,201,201,<1
CC(=O)OCN(C)C(=O)CCl,C=C(O)OCN(C)C(=O)CCl,116,119,<1
CC(=O)OCN(C)C(=O)CCl,CC(=O)OCN(C)C(O)=CCl,81,84,<1
CC(=O)OCN(C)C(=O)CCl,C=C(O)OCN(C)C(O)=CCl,194,197,<1
CC(=O)OCN(C)C(=O)CF,C=C(O)OCN(C)C(O)=CF,205,209,<1
CC(=O)OCN(C)C(=O)CF,C=C(O)OCN(C)C(=O)CF,110,114,<1
CC(=O)OCN(C)C(=O)CF,CC(=O)OCN(C)C(O)=CF,96,97,<1